**Bonds broken and formed (calculated, isolated molecules, 298.15 K, bond dissociation enthalpies in kcal/mol, from a machine-learned potential, ±0.5 kcal/mol)**

NC(=O)C1OC1F + hydrogen peroxide (OO) -> NC(=O)O + OC1OC1F; broken C-C in NC(=O)C1OC1F 93.1, O-O in hydrogen peroxide (OO) 50.1; formed C-O in NC(=O)O 109.2, C-O in OC1OC1F 106.4; ΔH 143.2 - 215.6 = -72.4 kcal/mol